Heats of reaction, computed (gas phase, 298.15 K, from a machine-learned potential, ±0.6 kcal/mol):

reaction,type,reaction enthalpy (kcal/mol)
CC=C=CCC(C)=O + ClCl → CC(=O)CC=C=CCCl + Cl,chlorination of a saturated carbon,-27.8